Computed enthalpies of homolysis (isolated molecules, 298.15 K, ±0.5 kcal/mol):

O=CC(=O)C1CCC1

bond	radicals formed	enthalpy of homolysis (kcal/mol)
C-H	O=CC(=O)C1C[CH]C1 + [H]	100.1
C-H	O=CC(=O)C1[CH]CC1 + [H]	100.0
C-H	O=CC(=O)[C]1CCC1 + [H]	88.6
C-H	O=[C]C(=O)C1CCC1 + [H]	88.1
C-C	O=[C]C=O + [CH]1CCC1	84.6
C-C	[CH]=O + O=[C]C1CCC1	72.4

C=C(C)[SiH2]OC

bond	radicals formed	enthalpy of homolysis (kcal/mol)
O-Si	C=C(C)[SiH2] + C[O]	113.3
C-H	[CH]=C(C)[SiH2]OC + [H]	108.0
C-Si	C=[C]C + CO[SiH2]	96.7
C-H	[CH2]O[SiH2]C(=C)C + [H]	96.5
C-O	C=C(C)[SiH2][O] + [CH3]	93.5
Si-H	C=C(C)[SiH]OC + [H]	92.8
C-C	C=[C][SiH2]OC + [CH3]	92.7
C-H	[CH2]C(=C)[SiH2]OC + [H]	88.4

C=CCN=CCSC

bond	radicals formed	enthalpy of homolysis (kcal/mol)
C-H	[CH]=CCN=CCSC + [H]	111.2
C-H	C=[C]CN=CCSC + [H]	108.8
C-H	C=CCN=[C]CSC + [H]	98.6
C-H	[CH2]SCC=NCC=C + [H]	94.4
C-C	[CH]=C + [CH2]N=CCSC	88.5
C-H	C=CCN=C[CH]SC + [H]	84.4
C-C	[CH]=NCC=C + [CH2]SC	83.8
C-H	C=C[CH]N=CCSC + [H]	77.2
C-S	C=CCN=CC[S] + [CH3]	75.3
C-S	[CH2]C=NCC=C + C[S]	63.2
C-N	[CH2]C=C + CSCC=[N]	60.9